Bond strengths, calculated (gas phase, 298.15 K, some bonds left out, from a machine-learned potential, ±0.02 eV)

CC(=O)Oc1cc(C2CC2)[nH]n1:

bond,radicals formed,bond dissociation enthalpy (eV)
C-O,acetyl radical (C[C]=O) + [O]c1cc(C2CC2)[nH]n1,3.199
C-C,methyl radical ([CH3]) + O=[C]Oc1cc(C2CC2)[nH]n1,4.064
N-H,CC(=O)OC1=N[N]C(C2CC2)=C1 + hydrogen atom ([H]),4.215
C-H,CC(=O)Oc1cc([C]2CC2)[nH]n1 + hydrogen atom ([H]),4.258
C-H,[CH2]C(=O)Oc1cc(C2CC2)[nH]n1 + hydrogen atom ([H]),4.259
C-O,CC([O])=O + [c]1cc(C2CC2)[nH]n1,4.511
C-H,CC(=O)Oc1cc(C2[CH]C2)[nH]n1 + hydrogen atom ([H]),4.706
C-C,CC(=O)Oc1c[c][nH]n1 + [CH]1CC1,5.211
C-H,CC(=O)Oc1[c]c(C2CC2)[nH]n1 + hydrogen atom ([H]),5.240

CC#CCC(N=O)c1ccc(C#N)cc1:

bond,radicals formed,bond dissociation enthalpy (eV)
C-N,CC#CC[CH]c1ccc(C#N)cc1 + [N]=O,1.171
C-C,[CH2]C#CC + N#Cc1ccc([CH]N=O)cc1,1.958
C-H,CC#CC[C](N=O)c1ccc(C#N)cc1 + hydrogen atom ([H]),2.853
C-C,CC#CC[CH]N=O + N#Cc1cc[c]cc1,3.142
C-H,CC#C[CH]C(N=O)c1ccc(C#N)cc1 + hydrogen atom ([H]),3.792
C-H,[CH2]C#CCC(N=O)c1ccc(C#N)cc1 + hydrogen atom ([H]),3.962
C-H,CC#CCC(N=O)c1[c]cc(C#N)cc1 + hydrogen atom ([H]),4.934
C-H,CC#CCC(N=O)c1c[c]c(C#N)cc1 + hydrogen atom ([H]),4.969
C-C,methyl radical ([CH3]) + [C]#CCC(N=O)c1ccc(C#N)cc1,5.481
C-C,CC#CCC(N=O)c1cc[c]cc1 + [C]#N,5.790

CC=C=CCC:

bond,radicals formed,bond dissociation enthalpy (eV)
C-C,[CH2]C=C=CC + methyl radical ([CH3]),3.345
C-C,[CH]=C=CC + ethyl radical ([CH2]C),3.406
C-C,methyl radical ([CH3]) + [CH]=C=CCC,3.451
C-H,C[CH]C=C=CC + hydrogen atom ([H]),3.736
C-H,C[C]=C=CCC + hydrogen atom ([H]),3.790
C-H,CC=C=[C]CC + hydrogen atom ([H]),3.805
C-H,[CH2]C=C=CCC + hydrogen atom ([H]),3.849
C-H,[CH2]CC=C=CC + hydrogen atom ([H]),4.415